**Bonds broken and formed (calculated, gas phase, 298.15 K, bond dissociation enthalpies in kcal/mol, ±0.6 kcal/mol)**

CC(C)CNC(=O)c1cccc(Br)c1 + chloromethane, CCl → methane, C + CC(C)C(Cl)NC(=O)c1cccc(Br)c1; broken H-C in CC(C)CNC(=O)c1cccc(Br)c1 93.5, C-Cl in chloromethane, CCl 83.6; formed H-C in methane, C 104.7, C-Cl in CC(C)C(Cl)NC(=O)c1cccc(Br)c1 79.3; ΔH 177.1 - 184.0 = -6.9 kcal/mol